## Calculated electron affinities of radicals (isolated molecules, 298.15 K, machine-learned potential, ±2 kJ/mol)

| radical | anion | electron affinity (kJ/mol) |
| --- | --- | --- |
| CN(C)CC([NH])CC1CC1 | CN(C)CC([NH-])CC1CC1 | 95 |